Conformers (calculated, gas phase, atoms numbered as in the SMILES, hydrogens last, machine-learned potential, ±0.1 kcal/mol)

CN(c1ccc2c(c1)CCC2)c1ccccn1

conformer: shape, relative energy (kcal/mol)
- 1: C1-N2-C3-C4 102°; C1-N2-C12-C13 180°, 0.00
- 2: C1-N2-C3-C4 -70°; C1-N2-C12-C13 177°, 0.00
- 3: C1-N2-C3-C4 106°; C1-N2-C12-C13 179°, 0.02
- 4: C1-N2-C3-C4 46°; C1-N2-C12-C13 4°, 2.21

CN(c1ccc2c(c1)CCCC2)[C@@]1(NC(=O)n2ncnn2)C[C@@H]1N

- 1: C1-N2-C3-C4 -164°; C1-N2-C13-N14 80°; N2-C13-N14-C15 -84°; C13-N14-C15-O16 -1°; N14-C15-N17-N18 -179°, 0.00
- 2: C1-N2-C3-C4 -162°; C1-N2-C13-N14 79°; N2-C13-N14-C15 -85°; C13-N14-C15-O16 -1°; N14-C15-N17-N18 180°, 0.02
- 3: C1-N2-C3-C4 -14°; C1-N2-C13-N14 -93°; N2-C13-N14-C15 67°; C13-N14-C15-O16 -5°; N14-C15-N17-N18 178°, 0.29
- 4: C1-N2-C3-C4 164°; C1-N2-C13-N14 -80°; N2-C13-N14-C15 86°; C13-N14-C15-O16 7°; N14-C15-N17-N18 2°, 1.69
- 5: C1-N2-C3-C4 -156°; C1-N2-C13-N14 70°; N2-C13-N14-C15 119°; C13-N14-C15-O16 -7°; N14-C15-N17-N18 178°, 2.72

CN(c1ccc2c(c1)SCCC2)C1CCCCC1

- 1: C1-N2-C3-C4 173°; C1-N2-C13-C14 -69°; N2 on C13 equatorial, 0.00
- 2: C1-N2-C3-C4 12°; C1-N2-C13-C14 -43°; N2 on C13 equatorial, 0.76
- 3: C1-N2-C3-C4 150°; C1-N2-C13-C14 76°; N2 on C13 equatorial, 1.90
- 4: C1-N2-C3-C4 63°; C1-N2-C13-C14 56°; N2 on C13 equatorial, 2.49
- 5: C1-N2-C3-C4 3°; C1-N2-C13-C14 123°; N2 on C13 equatorial, 2.82

CN(c1ccc2c(ccc3nccnc32)c1)[C@@H]1CNCCCSC1

- 1: C1-N2-C3-C4 -171°; C1-N2-C17-C18 74°, 0.00
- 2: C1-N2-C3-C4 165°; C1-N2-C17-C18 43°, 0.43
- 3: C1-N2-C3-C4 176°; C1-N2-C17-C18 63°, 0.55
- 4: C1-N2-C3-C4 18°; C1-N2-C17-C18 80°, 1.62

CN(c1ccc2c(n1)CC2)c1nn[nH]n1

- 1: C1-N2-C3-C4 169°; C1-N2-C11-N12 -3°, 0.00
- 2: C1-N2-C3-C4 -165°; C1-N2-C11-N12 -176°, 0.07
- 3: C1-N2-C3-C4 -79°; C1-N2-C11-N12 179°, 3.66

CN(c1ccc2ccc(S(N)(=O)=O)cc2c1)c1ccncn1

- 1: C1-N2-C3-C4 121°; C8-C9-S10-N11 70°; C9-S10-N11-H30 -127°; C1-N2-C17-C18 173°, 0.00
- 2: C1-N2-C3-C4 61°; C8-C9-S10-N11 -70°; C9-S10-N11-H30 -104°; C1-N2-C17-C18 -175°, 0.10
- 3: C1-N2-C3-C4 -56°; C8-C9-S10-N11 71°; C9-S10-N11-H30 104°; C1-N2-C17-C18 174°, 0.11
- 4: C1-N2-C3-C4 111°; C8-C9-S10-N11 -70°; C9-S10-N11-H30 -104°; C1-N2-C17-C18 177°, 0.13